# Calculated vibrations (gas phase, harmonic)

## CC[C@@H]1CCN(C(=O)OC)C1, C8H15NO2

Frequencies (harmonic, cm-1): 31, 82, 102, 124, 143, 148, 174, 184, 213, 254, 334, 363, 402, 442, 536, 583, 727, 783, 787, 822, 869, 893, 956, 966, 992, 1006, 1022, 1062, 1113, 1158, 1171, 1179, 1190, 1206, 1223, 1238, 1250, 1271, 1300, 1310, 1342, 1359, 1372, 1386, 1416, 1420, 1440, 1493, 1495, 1497, 1500, 1509, 1514, 1514, 1529, 1539, 1772, 3009, 3018, 3025, 3034, 3037, 3046, 3064, 3065, 3106, 3109, 3111, 3117, 3118, 3145, 3172
Zero-point energy: 603 kJ/mol
Entropy at 298.15 K (vibrations below 60 cm^-1 counted as 60): 451.4 J/(mol K)
Rotational constants (GHz): 2.683, 0.554, 0.473

## CC[C@@H]1CCN(C(F)(F)F)C1, C7H12F3N

Frequencies (harmonic, cm-1): 30, 72, 115, 136, 168, 221, 238, 266, 350, 398, 426, 451, 477, 555, 609, 628, 703, 786, 811, 859, 900, 964, 969, 988, 1008, 1033, 1065, 1112, 1134, 1159, 1172, 1189, 1219, 1244, 1262, 1283, 1303, 1313, 1344, 1361, 1375, 1387, 1393, 1418, 1421, 1492, 1497, 1510, 1513, 1526, 1537, 3011, 3019, 3027, 3037, 3043, 3052, 3067, 3093, 3110, 3118, 3119, 3123
Zero-point energy: 504 kJ/mol
Entropy at 298.15 K (vibrations below 60 cm^-1 counted as 60): 428.0 J/(mol K)
Rotational constants (GHz): 2.123, 0.638, 0.553

## CC[C@@H]1CCN(C)C1, C7H15N

Frequencies (harmonic, cm-1): 55, 118, 166, 217, 243, 266, 332, 385, 402, 441, 558, 637, 780, 794, 876, 920, 960, 977, 984, 1023, 1056, 1064, 1098, 1139, 1152, 1169, 1194, 1219, 1243, 1276, 1293, 1300, 1319, 1329, 1341, 1380, 1382, 1405, 1417, 1455, 1493, 1497, 1500, 1505, 1508, 1510, 1514, 1526, 2886, 2912, 2934, 3018, 3034, 3045, 3062, 3065, 3074, 3084, 3087, 3107, 3114, 3115, 3120
Zero-point energy: 563 kJ/mol
Entropy at 298.15 K (vibrations below 60 cm^-1 counted as 60): 380.6 J/(mol K)
Rotational constants (GHz): 3.841, 1.302, 1.053